Bonds broken and formed, computed (gas phase, 298.15 K, bond dissociation enthalpies in kJ/mol, ±2 kJ/mol)

CCCCC(C)SC + ammonia (N) → CCCN + CSC(C)C
Broken: C-C in CCCCC(C)SC 367, N-H in ammonia (N) 449
Formed: C-N in CCCN 357, C-H in CSC(C)C 421
ΔH = 816 - 778 = 38 kJ/mol

CCCCC(C)[N+](=O)[O-] + hydrogen fluoride (F) → CCF + CCC(C)[N+](=O)[O-]
Broken: C-C in CCCCC(C)[N+](=O)[O-] 373, F-H in hydrogen fluoride (F) 570
Formed: C-F in CCF 473, C-H in CCC(C)[N+](=O)[O-] 427
ΔH = 943 - 900 = 43 kJ/mol

COC(=O)C(C)CCC(=O)O + hydrogen ([H][H]) → CCCCC(=O)O + methyl formate (COC=O)
Broken: C-C in COC(=O)C(C)CCC(=O)O 389, H-H in hydrogen ([H][H]) 435
Formed: C-H in CCCCC(=O)O 414, C-H in methyl formate (COC=O) 416
ΔH = 824 - 830 = -6 kJ/mol

COC(=O)C(C)CCC(C)=O + hydrogen chloride (Cl) → COC(=O)C(C)CC(Cl)C(C)=O + hydrogen ([H][H])
Broken: C-H in COC(=O)C(C)CCC(C)=O 386, Cl-H in hydrogen chloride (Cl) 431
Formed: C-Cl in COC(=O)C(C)CC(Cl)C(C)=O 313, H-H in hydrogen ([H][H]) 435
ΔH = 817 - 748 = 69 kJ/mol